**Electron affinities of radicals (calculated, gas phase, 298.15 K, ±0.03 eV)**

radical,anion,electron affinity (eV)
C[N]c1occ(CC(=O)n2cncn2)c1N(C)C,C[N-]c1occ(CC(=O)n2cncn2)c1N(C)C,1.459
CNc1occ2c(C#CC3CCCN3)c(CNC=N[O])ccc12,CNc1occ2c(C#CC3CCCN3)c(CNC=N[O-])ccc12,1.756
C[N]c1occ2c(C#CC3CCCN3)c(CNC=NO)ccc12,C[N-]c1occ2c(C#CC3CCCN3)c(CNC=NO)ccc12,1.768
CNc1occ2c(C#CC3CCC[N]3)c(CNC=NO)ccc12,CNc1occ2c(C#CC3CCC[N-]3)c(CNC=NO)ccc12,1.769
CNc1occ2c(C#CC3CCCN3)c(C[N]C=NO)ccc12,CNc1occ2c(C#CC3CCCN3)c(C[N-]C=NO)ccc12,2.094
C[N]c1nsc(S)n1,C[N-]c1nsc(S)n1,2.285
CNc1occ([CH]C(=O)n2cncn2)c1N(C)C,CNc1occ([CH-]C(=O)n2cncn2)c1N(C)C,2.355
CNc1nsc([S])n1,CNc1nsc([S-])n1,3.008